## Conformers (computed, gas phase, atoms numbered as in the SMILES, hydrogens last, machine-learned potential, ±0.004 eV)

### CC(=O)c1ccccc1F

| conformer | shape | energy above the lowest (eV) |
| --- | --- | --- |
| 1 | C1-C2-C4-C5 -180° | 0.000 |
| 2 | C1-C2-C4-C5 20° | 0.135 |

### O=C(O)[C@H](NC1CCNCC1)OB(O)c1nsnc1O

| conformer | shape | energy above the lowest (eV) |
| --- | --- | --- |
| 1 | O1-C2-O3-H21 -1°; O1-C2-C4-N5 -156°; C2-C4-N5-C6 -180°; C4-N5-C6-C7 172°; C2-C4-O12-B13 -76°; N5 on C6 equatorial; hydrogen bond O14-H···O1 1.90 Å; hydrogen bond O20-H···O14 1.93 Å | 0.000 |
| 2 | O1-C2-O3-H21 -1°; O1-C2-C4-N5 -89°; C2-C4-N5-C6 66°; C4-N5-C6-C7 -169°; C2-C4-O12-B13 -120°; N5 on C6 equatorial | 0.326 |

### CO[C@H]1CCN[C@H]2S[C@H](C)SC[C@@]2(C)C1

| conformer | shape | energy above the lowest (eV) |
| --- | --- | --- |
| 1 | C1-O2-C3-C4 157°; N6 on C7 axial; C10 on C9 equatorial; C14 on C13 axial; C15 on C13 equatorial | 0.000 |
| 2 | C1-O2-C3-C4 76°; N6 on C7 axial; C10 on C9 equatorial; C14 on C13 axial; C15 on C13 equatorial | 0.016 |
| 3 | C1-O2-C3-C4 81°; N6 on C7 equatorial; C10 on C9 axial; C14 on C13 equatorial; C15 on C13 axial | 0.085 |
| 4 | C1-O2-C3-C4 161°; N6 on C7 equatorial; C10 on C9 axial; C14 on C13 equatorial; C15 on C13 axial | 0.088 |
| 5 | C1-O2-C3-C4 -62°; N6 on C7 axial; C10 on C9 equatorial; C14 on C13 axial; C15 on C13 equatorial | 0.095 |